## Computed conformers (isolated molecules, atoms numbered as in the SMILES, hydrogens last, from a machine-learned potential, ±0.4 kJ/mol)

### C#CC/C=C\CO[C@@H](C=C)CC=C

conformer: shape | relative energy (kJ/mol)
1: C2-C3-C4-C5 123°; C4-C5-C6-O7 -112°; C5-C6-O7-C8 76°; C6-O7-C8-C9 72°; O7-C8-C9-C10 -131° | 0.00
2: C2-C3-C4-C5 -129°; C4-C5-C6-O7 133°; C5-C6-O7-C8 175°; C6-O7-C8-C9 70°; O7-C8-C9-C10 -124° | 2.05
3: C2-C3-C4-C5 -136°; C4-C5-C6-O7 64°; C5-C6-O7-C8 72°; C6-O7-C8-C9 81°; O7-C8-C9-C10 12° | 3.54
4: C2-C3-C4-C5 -120°; C4-C5-C6-O7 128°; C5-C6-O7-C8 -60°; C6-O7-C8-C9 178°; O7-C8-C9-C10 3° | 3.97
5: C2-C3-C4-C5 112°; C4-C5-C6-O7 124°; C5-C6-O7-C8 -175°; C6-O7-C8-C9 79°; O7-C8-C9-C10 12° | 6.26

### C#CC/C=C/CO[C@@H](C=C)COC

1: C2-C3-C4-C5 -2°; C4-C5-C6-O7 -124°; C5-C6-O7-C8 68°; C6-O7-C8-C9 68°; O7-C8-C9-C10 -123° | 0.00
2: C2-C3-C4-C5 -121°; C4-C5-C6-O7 7°; C5-C6-O7-C8 82°; C6-O7-C8-C9 78°; O7-C8-C9-C10 -121° | 1.95
3: C2-C3-C4-C5 2°; C4-C5-C6-O7 4°; C5-C6-O7-C8 -178°; C6-O7-C8-C9 71°; O7-C8-C9-C10 -121° | 2.95
4: C2-C3-C4-C5 0°; C4-C5-C6-O7 122°; C5-C6-O7-C8 174°; C6-O7-C8-C9 143°; O7-C8-C9-C10 -1° | 4.54
5: C2-C3-C4-C5 126°; C4-C5-C6-O7 126°; C5-C6-O7-C8 175°; C6-O7-C8-C9 69°; O7-C8-C9-C10 -118° | 6.99

### C#CC/C=C\CO[C@@H](C=C)c1ccc(C)cc1

1: C2-C3-C4-C5 125°; C4-C5-C6-O7 -118°; C5-C6-O7-C8 74°; C6-O7-C8-C9 71°; O7-C8-C9-C10 -125° | 0.00
2: C2-C3-C4-C5 121°; C4-C5-C6-O7 -95°; C5-C6-O7-C8 167°; C6-O7-C8-C9 169°; O7-C8-C9-C10 1° | 2.35
3: C2-C3-C4-C5 -113°; C4-C5-C6-O7 -109°; C5-C6-O7-C8 177°; C6-O7-C8-C9 171°; O7-C8-C9-C10 -124° | 6.11
4: C2-C3-C4-C5 148°; C4-C5-C6-O7 42°; C5-C6-O7-C8 67°; C6-O7-C8-C9 74°; O7-C8-C9-C10 -119° | 6.58

### C#CC/C=C\CO[C@@H](C=C)c1ccc(OC)cc1

1: C2-C3-C4-C5 113°; C4-C5-C6-O7 128°; C5-C6-O7-C8 -64°; C6-O7-C8-C9 177°; O7-C8-C9-C10 1° | 0.00
2: C2-C3-C4-C5 120°; C4-C5-C6-O7 121°; C5-C6-O7-C8 -63°; C6-O7-C8-C9 174°; O7-C8-C9-C10 135° | 0.33
3: C2-C3-C4-C5 120°; C4-C5-C6-O7 -94°; C5-C6-O7-C8 167°; C6-O7-C8-C9 170°; O7-C8-C9-C10 2° | 2.89
4: C2-C3-C4-C5 114°; C4-C5-C6-O7 -127°; C5-C6-O7-C8 66°; C6-O7-C8-C9 145°; O7-C8-C9-C10 -1° | 7.33